Conformers (calculated, isolated molecules, atoms numbered as in the SMILES, hydrogens last, ±0.4 kJ/mol)

ClCO/C=C/c1ccncc1

conformer: shape, ΔE (kJ/mol)
1: Cl1-C2-O3-C4 78°; C2-O3-C4-C5 -7°; C4-C5-C6-C7 160°, 0.00
2: Cl1-C2-O3-C4 72°; C2-O3-C4-C5 179°; C4-C5-C6-C7 164°, 2.44
3: Cl1-C2-O3-C4 -177°; C2-O3-C4-C5 -2°; C4-C5-C6-C7 -18°, 11.02
4: Cl1-C2-O3-C4 -155°; C2-O3-C4-C5 -163°; C4-C5-C6-C7 12°, 18.25

ClCO/C=C\c1ccncc1

1: Cl1-C2-O3-C4 -74°; C2-O3-C4-C5 175°; C4-C5-C6-C7 1°, 0.00
2: Cl1-C2-O3-C4 -169°; C2-O3-C4-C5 -171°; C4-C5-C6-C7 -1°, 14.15
3: Cl1-C2-O3-C4 -62°; C2-O3-C4-C5 -30°; C4-C5-C6-C7 -62°, 21.10
4: Cl1-C2-O3-C4 179°; C2-O3-C4-C5 1°; C4-C5-C6-C7 -92°, 31.59

COC[C@H]1C(=O)OC[C@H]1B(O)O

1: C1-O2-C3-C4 -178°; O2-C3-C4-C5 164°; C8-C9-B10-O11 -49°; C9-B10-O11-H22 -179°; C9-B10-O12-H23 -5°; hydrogen bond O12-H···O2 1.75 Å, 0.00
2: C1-O2-C3-C4 -81°; O2-C3-C4-C5 168°; C8-C9-B10-O11 -53°; C9-B10-O11-H22 -180°; C9-B10-O12-H23 -4°; hydrogen bond O12-H···O2 1.74 Å, 3.96
3: C1-O2-C3-C4 -179°; O2-C3-C4-C5 163°; C8-C9-B10-O11 -53°; C9-B10-O11-H22 -2°; C9-B10-O12-H23 -2°; hydrogen bond O12-H···O2 1.75 Å, 16.52

COC[C@H]1C(=O)OC[C@@H]1B(O)O

1: C1-O2-C3-C4 179°; O2-C3-C4-C5 174°; C8-C9-B10-O11 -158°; C9-B10-O11-H22 1°; C9-B10-O12-H23 179°; hydrogen bond O11-H···O2 1.80 Å, 0.00
2: C1-O2-C3-C4 173°; O2-C3-C4-C5 -99°; C8-C9-B10-O11 176°; C9-B10-O11-H22 -1°; C9-B10-O12-H23 -179°; hydrogen bond O11-H···O2 2.00 Å, 16.56
3: C1-O2-C3-C4 180°; O2-C3-C4-C5 173°; C8-C9-B10-O11 -154°; C9-B10-O11-H22 -1°; C9-B10-O12-H23 0°; hydrogen bond O11-H···O2 1.80 Å, 17.86